# Conformers, computed (gas phase, atoms numbered as in the SMILES, hydrogens last, ±0.1 kcal/mol)

## C#CCCC(=N)OCc1ccc(C)cc1

conformer  shape                                                                                         ΔE (kcal/mol)
1          C2-C3-C4-C5 -60°; C3-C4-C5-N6 128°; C4-C5-O7-C8 177°; C5-O7-C8-C9 -174°; O7-C8-C9-C10 67°     0.00
2          C2-C3-C4-C5 61°; C3-C4-C5-N6 -127°; C4-C5-O7-C8 -178°; C5-O7-C8-C9 176°; O7-C8-C9-C10 -83°    0.07
3          C2-C3-C4-C5 -179°; C3-C4-C5-N6 121°; C4-C5-O7-C8 179°; C5-O7-C8-C9 -178°; O7-C8-C9-C10 -100°  0.34
4          C2-C3-C4-C5 180°; C3-C4-C5-N6 120°; C4-C5-O7-C8 180°; C5-O7-C8-C9 -179°; O7-C8-C9-C10 -72°    0.35
5          C2-C3-C4-C5 -179°; C3-C4-C5-N6 118°; C4-C5-O7-C8 -178°; C5-O7-C8-C9 83°; O7-C8-C9-C10 -108°   0.36

## C#CCCOC(=N)CC#CC

conformer  shape                                                                   ΔE (kcal/mol)
1          C2-C3-C4-O5 -176°; C3-C4-O5-C6 -81°; C4-O5-C6-N7 1°; O5-C6-C8-C9 180°   0.00
2          C2-C3-C4-O5 175°; C3-C4-O5-C6 81°; C4-O5-C6-N7 -1°; O5-C6-C8-C9 180°    0.00
3          C2-C3-C4-O5 179°; C3-C4-O5-C6 -180°; C4-O5-C6-N7 0°; O5-C6-C8-C9 180°   0.11
4          C2-C3-C4-O5 -60°; C3-C4-O5-C6 -78°; C4-O5-C6-N7 -2°; O5-C6-C8-C9 180°   0.19
5          C2-C3-C4-O5 65°; C3-C4-O5-C6 -179°; C4-O5-C6-N7 -1°; O5-C6-C8-C9 -180°  0.46

## C#CCCOC(=N)CC(F)F

conformer  shape                                                                                     ΔE (kcal/mol)
1          C2-C3-C4-O5 56°; C3-C4-O5-C6 77°; C4-O5-C6-N7 7°; O5-C6-C8-C9 70°; C6-C8-C9-F10 -176°     0.00
2          C2-C3-C4-O5 63°; C3-C4-O5-C6 -174°; C4-O5-C6-N7 -4°; O5-C6-C8-C9 -61°; C6-C8-C9-F10 -66°  0.26
3          C2-C3-C4-O5 58°; C3-C4-O5-C6 79°; C4-O5-C6-N7 1°; O5-C6-C8-C9 -58°; C6-C8-C9-F10 -64°     0.42
4          C2-C3-C4-O5 -180°; C3-C4-O5-C6 179°; C4-O5-C6-N7 1°; O5-C6-C8-C9 60°; C6-C8-C9-F10 -180°  0.44
5          C2-C3-C4-O5 -180°; C3-C4-O5-C6 -180°; C4-O5-C6-N7 1°; O5-C6-C8-C9 118°; C6-C8-C9-F10 64°  2.03

## C#CCCOC(=N)CC(N)=O

conformer  shape                                                                                                                       ΔE (kcal/mol)
1          C2-C3-C4-O5 -61°; C3-C4-O5-C6 174°; C4-O5-C6-N7 5°; O5-C6-C8-C9 76°; C6-C8-C9-N10 -47°                                      0.00
2          C2-C3-C4-O5 59°; C3-C4-O5-C6 79°; C4-O5-C6-N7 0°; O5-C6-C8-C9 153°; C6-C8-C9-N10 -124°; hydrogen bond N7-H···O11 2.15 Å     1.84
3          C2-C3-C4-O5 -60°; C3-C4-O5-C6 -78°; C4-O5-C6-N7 -3°; O5-C6-C8-C9 155°; C6-C8-C9-N10 -131°; hydrogen bond N7-H···O11 2.11 Å  1.97
4          C2-C3-C4-O5 174°; C3-C4-O5-C6 81°; C4-O5-C6-N7 -1°; O5-C6-C8-C9 -177°; C6-C8-C9-N10 175°; hydrogen bond N7-H···O11 2.00 Å   2.25
5          C2-C3-C4-O5 180°; C3-C4-O5-C6 -180°; C4-O5-C6-N7 0°; O5-C6-C8-C9 180°; C6-C8-C9-N10 -179°; hydrogen bond N7-H···O11 2.01 Å  2.44

## C#CCCOC(=N)CC=C

conformer  shape                                                                                       ΔE (kcal/mol)
1          C2-C3-C4-O5 -179°; C3-C4-O5-C6 180°; C4-O5-C6-N7 2°; O5-C6-C8-C9 -164°; C6-C8-C9-C10 -112°  0.00
2          C2-C3-C4-O5 60°; C3-C4-O5-C6 79°; C4-O5-C6-N7 0°; O5-C6-C8-C9 164°; C6-C8-C9-C10 113°       0.13
3          C2-C3-C4-O5 -60°; C3-C4-O5-C6 -78°; C4-O5-C6-N7 -2°; O5-C6-C8-C9 164°; C6-C8-C9-C10 111°    0.14
4          C2-C3-C4-O5 -66°; C3-C4-O5-C6 178°; C4-O5-C6-N7 0°; O5-C6-C8-C9 164°; C6-C8-C9-C10 112°     0.37
5          C2-C3-C4-O5 -65°; C3-C4-O5-C6 179°; C4-O5-C6-N7 3°; O5-C6-C8-C9 -162°; C6-C8-C9-C10 -112°   0.38

## C#CCCOC(=N)CC=O

conformer  shape                                                                                                                      ΔE (kcal/mol)
1          C2-C3-C4-O5 56°; C3-C4-O5-C6 77°; C4-O5-C6-N7 5°; O5-C6-C8-C9 71°; C6-C8-C9-O10 133°                                       0.00
2          C2-C3-C4-O5 59°; C3-C4-O5-C6 78°; C4-O5-C6-N7 2°; O5-C6-C8-C9 179°; C6-C8-C9-O10 1°; hydrogen bond N7-H···O10 2.07 Å       0.19
3          C2-C3-C4-O5 -179°; C3-C4-O5-C6 180°; C4-O5-C6-N7 0°; O5-C6-C8-C9 -179°; C6-C8-C9-O10 -1°; hydrogen bond N7-H···O10 2.08 Å  0.26
4          C2-C3-C4-O5 -64°; C3-C4-O5-C6 175°; C4-O5-C6-N7 4°; O5-C6-C8-C9 65°; C6-C8-C9-O10 134°                                     0.26
5          C2-C3-C4-O5 65°; C3-C4-O5-C6 -178°; C4-O5-C6-N7 -2°; O5-C6-C8-C9 179°; C6-C8-C9-O10 0°; hydrogen bond N7-H···O10 2.08 Å    0.47